Calculated geometry and vibrations of OC(O)(CBr)c1ccncc1, C7H8BrNO2 (gas phase, Å, at the energy minimum)

Vibrational wavenumbers, cm⁻¹: 39, 76, 93, 176, 221, 242, 313, 354, 366, 386, 438, 491, 528, 575, 631, 676, 698, 766, 782, 844, 880, 898, 966, 989, 1008, 1009, 1076, 1090, 1103, 1117, 1216, 1239, 1244, 1261, 1271, 1355, 1369, 1410, 1440, 1466, 1529, 1611, 1646, 3115, 3177, 3179, 3191, 3208, 3225, 3755, 3816
Zero-point energy: 380 kJ/mol
Entropy at 298.15 K (vibrations below 60 cm^-1 counted as 60): 425.5 J/(mol K)
Rotational constants (GHz): 2.231, 0.362, 0.353

19
C7H8BrNO2
H -2.3671 -0.5789 -0.1427
C -1.7155 -1.0892 0.5581
C 0.2848 0.1853 -0.0746
Br -2.8400 -1.7587 1.9913
O 0.1273 -0.7175 2.0898
H 1.8003 -1.2539 0.4326
H -0.4873 -1.0572 2.7518
H -0.9894 1.7176 -0.8888
H -1.2544 -1.9563 0.0989
H 3.1912 -0.6939 -1.5487
C 1.4782 -0.5000 -0.2689
C 0.7721 1.3945 -2.0799
C -0.0749 1.1541 -1.0050
H 0.5165 2.1453 -2.8160
C 2.2543 -0.1802 -1.3770
O -1.3177 1.0020 1.5422
C -0.6438 -0.1393 1.0813
N 1.9220 0.7462 -2.2792
H -0.6567 1.5799 1.9348